**Computed reaction energies (gas phase, 298.15 K, ±0.03 eV)**

reaction: reaction enthalpy (eV)
- COCC(O)C=CC=O + water (O) = COCC(O)C=CC(O)O: -0.135
- COCC(O)C=CC=O + methane (C) = CC(O)C=CC=O + dimethyl ether (COC): 0.258
- C=CCSC=Cc1ccc(OC)cc1 + hydrogen chloride (Cl) = C=CCSCC(Cl)c1ccc(OC)cc1: -0.492
- C=CCSC=Cc1ccc(OC)cc1 + hydrogen bromide (Br) = C=CCSCC(Br)c1ccc(OC)cc1: -0.670
- C=C(OC(F)(F)F)c1nc(S(=O)(=O)Nc2ccccc2)co1 + methane (C) = C=COC(F)(F)F + Cc1nc(S(=O)(=O)Nc2ccccc2)co1: 0.028
- C=C(OC(F)(F)F)c1nc(S(=O)(=O)Nc2ccccc2)co1 + water (O) = O=S(=O)(Nc1ccccc1)c1coc(C(CO)OC(F)(F)F)n1: -0.255
- NC(=O)CCCCCC(=O)O + water (O) = ammonia (N) + O=C(O)CCCCCC(=O)O: 0.047
- NC(=O)CCCCCC(=O)O + methane (C) = CCCC(=O)O + CCCC(N)=O: 0.134
- CCC(C)C(=O)NCCN + chlorine (ClCl) = CCC(CCl)C(=O)NCCN + hydrogen chloride (Cl): -1.229
- CCC(C)C(=O)NCCN + methane (C) = CCC(C)C + NCCNC=O: 0.362
- CC(C)C1COC(S)C1 + chlorine (ClCl) = CC(CCl)C1COC(S)C1 + hydrogen chloride (Cl): -1.231
- CC(C)C1COC(S)C1 + methane (C) = CC1COC(S)C1 + propane (CCC): 0.195